# Computed conformers (isolated molecules, atoms numbered as in the SMILES, hydrogens last, from a machine-learned potential, ±0.4 kJ/mol)

## COc1ccc(CSSCCC(=O)O)cc1

{"conformer": "1", "shape": "C1-O2-C3-C4 -175°; C5-C6-C7-S8 68°; C6-C7-S8-S9 60°; C7-S8-S9-C10 -84°; S8-S9-C10-C11 -53°", "delta_e_kj_per_mol": 0.0}
{"conformer": "2", "shape": "C1-O2-C3-C4 179°; C5-C6-C7-S8 94°; C6-C7-S8-S9 -179°; C7-S8-S9-C10 81°; S8-S9-C10-C11 47°", "delta_e_kj_per_mol": 3.7}
{"conformer": "3", "shape": "C1-O2-C3-C4 -179°; C5-C6-C7-S8 103°; C6-C7-S8-S9 -57°; C7-S8-S9-C10 90°; S8-S9-C10-C11 70°", "delta_e_kj_per_mol": 6.9}
{"conformer": "4", "shape": "C1-O2-C3-C4 -180°; C5-C6-C7-S8 87°; C6-C7-S8-S9 -178°; C7-S8-S9-C10 -98°; S8-S9-C10-C11 62°", "delta_e_kj_per_mol": 10.0}
{"conformer": "5", "shape": "C1-O2-C3-C4 179°; C5-C6-C7-S8 -76°; C6-C7-S8-S9 -66°; C7-S8-S9-C10 108°; S8-S9-C10-C11 -68°", "delta_e_kj_per_mol": 10.5}

## COc1ccc(CSSCCCl)cc1

{"conformer": "1", "shape": "C1-O2-C3-C4 3°; C5-C6-C7-S8 -69°; C6-C7-S8-S9 -59°; C7-S8-S9-C10 85°; S8-S9-C10-C11 60°", "delta_e_kj_per_mol": 0.0}
{"conformer": "2", "shape": "C1-O2-C3-C4 -2°; C5-C6-C7-S8 105°; C6-C7-S8-S9 -61°; C7-S8-S9-C10 88°; S8-S9-C10-C11 63°", "delta_e_kj_per_mol": 0.6}
{"conformer": "3", "shape": "C1-O2-C3-C4 5°; C5-C6-C7-S8 -74°; C6-C7-S8-S9 -64°; C7-S8-S9-C10 106°; S8-S9-C10-C11 -81°", "delta_e_kj_per_mol": 3.8}
{"conformer": "4", "shape": "C1-O2-C3-C4 -6°; C5-C6-C7-S8 99°; C6-C7-S8-S9 -60°; C7-S8-S9-C10 87°; S8-S9-C10-C11 -155°", "delta_e_kj_per_mol": 4.7}
{"conformer": "5", "shape": "C1-O2-C3-C4 0°; C5-C6-C7-S8 103°; C6-C7-S8-S9 -59°; C7-S8-S9-C10 87°; S8-S9-C10-C11 57°", "delta_e_kj_per_mol": 4.8}

## COc1ccc(CSSCS(C)(=O)=O)cc1

{"conformer": "1", "shape": "C1-O2-C3-C4 2°; C5-C6-C7-S8 -101°; C6-C7-S8-S9 61°; C7-S8-S9-C10 -86°; S8-S9-C10-S11 -95°", "delta_e_kj_per_mol": 0.0}
{"conformer": "2", "shape": "C1-O2-C3-C4 -5°; C5-C6-C7-S8 100°; C6-C7-S8-S9 -55°; C7-S8-S9-C10 87°; S8-S9-C10-S11 158°", "delta_e_kj_per_mol": 2.1}
{"conformer": "3", "shape": "C1-O2-C3-C4 1°; C5-C6-C7-S8 -89°; C6-C7-S8-S9 -167°; C7-S8-S9-C10 97°; S8-S9-C10-S11 -84°", "delta_e_kj_per_mol": 3.3}
{"conformer": "4", "shape": "C1-O2-C3-C4 0°; C5-C6-C7-S8 -103°; C6-C7-S8-S9 54°; C7-S8-S9-C10 93°; S8-S9-C10-S11 -95°", "delta_e_kj_per_mol": 4.1}
{"conformer": "5", "shape": "C1-O2-C3-C4 -178°; C5-C6-C7-S8 106°; C6-C7-S8-S9 -57°; C7-S8-S9-C10 89°; S8-S9-C10-S11 -177°", "delta_e_kj_per_mol": 4.4}